Calculated conformers (gas phase, atoms numbered as in the SMILES, hydrogens last, ±0.1 kcal/mol):

**CC[C@@H]1CCC[C@H]1F**

conformer: shape, relative energy (kcal/mol)
1: C1-C2-C3-C4 -65°, 0.00
2: C1-C2-C3-C4 65°, 0.26
3: C1-C2-C3-C4 -177°, 0.54
4: C1-C2-C3-C4 62°, 1.24

**OB(O)c1cccc(/C=C/Oc2ccccc2)c1**

1: H19-O1-B2-O3 180°; O1-B2-O3-H20 0°; O1-B2-C4-C5 -3°; C7-C8-C9-C10 177°; C9-C10-O11-C12 -151°, 0.00
2: H19-O1-B2-O3 -1°; O1-B2-O3-H20 179°; O1-B2-C4-C5 -5°; C7-C8-C9-C10 -2°; C9-C10-O11-C12 -154°, 0.22
3: H19-O1-B2-O3 0°; O1-B2-O3-H20 -179°; O1-B2-C4-C5 1°; C7-C8-C9-C10 177°; C9-C10-O11-C12 -153°, 0.45

**CC(=O)N[C@@H]1CC[C@@](N)(NN)N1**

1: C1-C2-N4-C5 -174°; C2-N4-C5-C6 -79°; C7-C8-N9-H22 -171°; C7-C8-N10-N11 176°; C8-N10-N11-H25 92°, 0.00
2: C1-C2-N4-C5 -176°; C2-N4-C5-C6 -77°; C7-C8-N9-H22 -65°; C7-C8-N10-N11 179°; C8-N10-N11-H25 27°, 0.78
3: C1-C2-N4-C5 -171°; C2-N4-C5-C6 -70°; C7-C8-N9-H22 -157°; C7-C8-N10-N11 -69°; C8-N10-N11-H25 87°, 1.71
4: C1-C2-N4-C5 -172°; C2-N4-C5-C6 -77°; C7-C8-N9-H22 55°; C7-C8-N10-N11 163°; C8-N10-N11-H25 170°, 2.06

**C#C[C@@H]1CCC[C@@H]1S**

1: C6-C7-S8-H18 -165°, 0.00
2: C6-C7-S8-H18 -64°, 0.13
3: C6-C7-S8-H18 50°, 1.45
4: C6-C7-S8-H18 75°, 1.72
5: C6-C7-S8-H18 -48°, 1.88

**C#C[C@@H]1CCC[C@H]1S**

1: C6-C7-S8-H18 176°, 0.00
2: C6-C7-S8-H18 -67°, 1.67
3: C6-C7-S8-H18 57°, 2.01

**FC(F)(F)c1cc(C#C[C@@]23CCC[C@@H]2[C@H]2CCC[C@@H]2N3)n[nH]1**

1: F1-C2-C5-C6 -178°, 0.00
2: F1-C2-C5-C6 -179°, 0.23
3: F1-C2-C5-C6 55°, 1.32
4: F1-C2-C5-C6 74°, 2.24